Binding of pairs of molecules, calculated (isolated molecules, best geometry found, against the relaxed molecules far apart, from a machine-learned potential, ±0.004 eV)

pair: binding energy (eV), closest contact
CC#C[SiH2]OC with C: 0.063, H···H 2.72 Å
c1ccccc1 with CP: 0.143, C···H 2.89 Å
C[SiH2]C(C)C with N#Cc1ccccc1: 0.171, H···C 2.74 Å
C/C=C/S with CSC: 0.214, H···H 2.52 Å
CC#N with NO: 0.215, N···H 2.32 Å
N=C(O)CBr with C#C: 0.216, H···C 2.25 Å
C#C[C@@H](C)C#N with c1ccncc1: 0.224, H···N 2.30 Å
C#C/C=C/C with CC(=O)O: 0.254, C···H 2.29 Å
C[N+](C)(C)C with O=S=O: 0.320, H···O 2.48 Å
CC(=O)O with CC#N: 0.365, H···N 1.97 Å
OC[C@@H](O)C[SiH3] with CC(N)=O: 0.456, H···O 1.80 Å
[C-]#N with OO: 1.022, C···H 1.99 Å

19
CC#C[SiH2]OC and C, binding energy 0.063 eV
C 2.50 -0.95 -1.01
C 1.07 -1.21 -0.87
C -0.12 -1.42 -0.75
Si -1.90 -1.72 -0.57
O -2.73 -0.31 -0.58
C -2.46 0.71 0.36
H 2.85 -1.25 -1.99
H 2.71 0.11 -0.88
H 3.07 -1.50 -0.26
H -2.11 -2.43 0.70
H -2.41 -2.50 -1.71
H -2.63 0.35 1.38
H -1.44 1.06 0.27
H -3.14 1.54 0.17
C 1.35 1.90 1.15
H 2.42 2.03 1.30
H 0.81 2.51 1.86
H 1.09 2.21 0.14
H 1.08 0.86 1.29

19
c1ccccc1 and CP, binding energy 0.143 eV
C 0.62 0.27 1.61
C 0.19 1.41 0.94
C 0.75 1.77 -0.28
C 1.76 0.98 -0.83
C 2.21 -0.15 -0.16
C 1.63 -0.51 1.06
H 0.17 -0.01 2.55
H -0.60 2.02 1.37
H 0.41 2.65 -0.80
H 2.21 1.26 -1.78
H 2.99 -0.76 -0.59
H 1.97 -1.39 1.58
C -1.47 -1.34 -1.04
P -2.57 -0.96 0.39
H -1.33 -2.42 -1.10
H -1.86 -0.98 -1.99
H -0.50 -0.88 -0.86
H -2.80 0.41 0.10
H -3.79 -1.37 -0.19